## Calculated enthalpies of isomers (gas phase, 298.15 K, from a machine-learned potential, ±0.2 kcal/mol)

### C6H12N2OS

isomer	enthalpy above the lowest of these (kcal/mol)
C1NC[C@H]2CSCO[C@@H]2N1	0.0
C1NC[C@H]2CSCO[C@H]2N1	1.6

### C8H10F3N

isomer	enthalpy above the lowest of these (kcal/mol)
CC#C/C=C/N(C)CC(F)(F)F	0.0
CC#C/C=C\N(C)CC(F)(F)F	1.5

### C7H12O3

isomer	enthalpy above the lowest of these (kcal/mol)
O=C(O)[C@H]1CCC[C@H](O)C1	0.0
O=C(O)[C@H]1CCC[C@@H](O)C1	0.0

### C13H26N2O3SSi

isomer	enthalpy above the lowest of these (kcal/mol)
CC(=O)[C@]1(C)CC[C@@H](N)[C@@](C(=O)OCN)([Si](C)(C)C)S1	0.0
CC(=O)[C@]1(C)CC[C@@H](N)[C@](C(=O)OCN)([Si](C)(C)C)S1	2.5
CC(=O)[C@]1(C)CC[C@H](N)[C@@](C(=O)OCN)([Si](C)(C)C)S1	3.9
CC(=O)[C@]1(C)CC[C@H](N)[C@](C(=O)OCN)([Si](C)(C)C)S1	4.3